# Calculated electron affinities of radicals (gas phase, 298.15 K, from a machine-learned potential, ±0.5 kcal/mol)

radical	anion	electron affinity (kcal/mol)
CC(C)(C)CCCCCC[NH]	CC(C)(C)CCCCCC[NH-]	21.2